Computed geometry (isolated molecules, Å, at the energy minimum):

19
C5H9FO4
H -1.534 -1.215 0.365
O -0.189 -1.430 -1.908
H 1.246 0.050 0.640
C 0.813 1.901 -1.315
F 1.881 -0.583 -1.733
C 0.562 -0.460 -1.313
H -1.265 0.502 0.477
H 0.410 2.743 -1.869
C -0.850 -0.550 2.255
H 0.922 -1.649 0.393
H -0.329 -1.161 -2.821
C 0.547 -0.649 0.186
O 0.120 -0.658 2.959
O 0.093 0.759 -1.765
H 0.660 2.069 -0.249
H -2.016 -0.524 3.712
H 1.875 1.800 -1.523
C -0.846 -0.467 0.757
O -2.102 -0.477 2.751
SMILES: CO[C@@](O)(F)CCC(=O)O